Calculated geometry (isolated molecules, Å, at the energy minimum):

33
C10H20NOP
H -3.2658 -0.1552 0.9636
C -2.2241 -0.9576 -0.7464
C 0.5048 1.8148 -0.4444
C -2.5084 -0.9175 0.7618
P 0.9699 -1.0054 -0.6029
H 3.3444 -1.1064 -0.8433
N -1.3477 -0.5974 1.6018
C 1.2998 0.3042 2.6206
C -0.7261 0.5879 1.0611
H 0.9585 -0.4135 -3.0033
H -0.1084 -1.7953 -2.6703
H -3.1708 -1.0404 -1.2838
H 1.6519 -0.5310 2.0162
H -0.2375 2.6165 -0.5579
C -1.4514 0.2742 -1.2428
H 1.6383 -2.0135 -2.6731
H -2.9186 -1.8725 1.0880
C 0.8366 -1.3227 -2.4118
H -1.2298 0.1806 -2.3055
H 0.0152 2.0010 2.5141
H -0.6867 -1.3669 1.5606
H 2.1640 0.8446 3.0034
H 1.2547 1.9294 -1.2241
C 0.4155 1.2458 1.8334
H 2.9236 0.1824 0.2942
H -2.0773 1.1658 -1.1271
H 2.7800 0.4554 -1.4477
H 0.7377 -0.0985 3.4625
C 2.6599 -0.2794 -0.6517
O 1.1744 1.9266 0.8150
H -1.6532 -1.8614 -0.9721
C -0.1964 0.4701 -0.3889
H -1.5268 1.3355 1.0008

Structure: C[C@H]1OC[C@]2(P(C)C)CCCN[C@@H]12

33
C10H20NOP
C -1.1855 0.2483 0.0270
C 0.3139 0.3161 -0.3248
H -3.6999 -1.0125 -0.1296
H 0.1911 2.4247 -0.6263
H 3.1992 -0.1092 -0.6407
H 0.6548 3.0886 1.7040
C -1.6313 -1.0222 -0.6646
H -3.3401 -0.2205 -1.6748
C -3.0931 -1.0659 -1.0332
C -1.0284 1.7510 1.8371
H -1.0344 -0.2819 1.9660
H 1.8127 1.9143 -0.1923
C 3.0046 -0.3212 0.4124
C 0.4372 2.0415 1.4852
H 1.0836 1.4415 2.1305
H 1.7800 -2.2302 -1.3655
H 3.2029 0.5727 1.0003
H -1.6589 1.0827 -0.5102
P 1.2937 -0.9341 0.6964
C 1.4061 -2.4332 -0.3630
H 2.1033 -3.1058 0.1382
H -1.1823 1.8528 2.9106
H 0.4468 -2.9361 -0.4429
H -1.6665 2.4919 1.3479
H 1.1032 -0.4576 -2.2443
C 0.1987 -0.0523 -1.7919
C 0.7570 1.7395 0.0147
H -0.1124 0.8231 -2.3750
H -1.3847 -1.8900 -0.0382
H -3.3302 -1.9852 -1.5647
N -1.5135 0.4285 1.4213
H 3.6934 -1.0982 0.7430
O -0.8212 -1.0609 -1.8525

Structure: C[C@H]1OC[C@@]2(P(C)C)CCCN[C@H]12